**Molecules in contact (calculated, isolated molecules, best geometry found, against the relaxed molecules far apart, ±0.1 kcal/mol)**

| pair | energy gained on contact (kcal/mol) | closest contact |
| --- | --- | --- |
| CO[SiH2]N with C#C | 3.1 | O···H 2.23 Å |

15
CO[SiH2]N and C#C, energy gained on contact 3.1 kcal/mol
C -1.318 1.936 0.326
O -0.850 0.628 0.041
Si -0.277 0.257 -1.459
N 0.333 -1.321 -1.524
H -0.542 2.682 0.140
H -1.595 1.975 1.376
H -2.194 2.181 -0.277
H 0.795 1.223 -1.768
H -1.376 0.363 -2.437
H 1.131 -1.590 -0.973
H -0.289 -2.099 -1.658
C 1.089 -1.215 1.868
C 2.003 -1.902 2.248
H 0.290 -0.608 1.505
H 2.803 -2.508 2.592